**Enthalpies of isomers of C12H17FN4OS (calculated, isolated molecules, 298.15 K, ±1.2 kJ/mol)**

| isomer | relative enthalpy (kJ/mol) |
| --- | --- |
| C=Cc1nncnc1NC[C@@]1(F)CCC[C@@H](SC)O1 | 0 |
| C=Cc1nncnc1NC[C@@]1(F)CCC[C@H](SC)O1 | 8 |